**Bond dissociation enthalpies, computed (gas phase, 298.15 K, machine-learned potential, ±0.5 kcal/mol)**

**C=CC=C(C=O)C1CC1**

bond: radicals formed; bond dissociation enthalpy (kcal/mol)
C-C: [CH]=C + [CH]=C(C=O)C1CC1; 117.0
C-C: C=CC=[C]C=O + [CH]1CC1; 112.2
C-H: [CH]=CC=C(C=O)C1CC1 + [H]; 111.9
C-H: C=CC=C(C=O)C1[CH]C1 + [H]; 108.1
C-H: C=C[C]=C(C=O)C1CC1 + [H]; 101.2
C-H: C=[C]C=C(C=O)C1CC1 + [H]; 95.8
C-C: C=CC=[C]C1CC1 + [CH]=O; 94.0
C-H: C=CC=C(C=O)[C]1CC1 + [H]; 90.4
C-H: C=CC=C([C]=O)C1CC1 + [H]; 89.8

**C=CC=C(C=O)C=O**

C-C: [CH]=C + [CH]=C(C=O)C=O; 118.7
C-H: [CH]=CC=C(C=O)C=O + [H]; 111.8
C-H: C=C[C]=C(C=O)C=O + [H]; 103.4
C-C: C=CC=[C]C=O + [CH]=O; 96.4
C-H: C=[C]C=C(C=O)C=O + [H]; 95.4
C-H: C=CC=C([C]=O)C=O + [H]; 89.6